Calculated reaction thermochemistry (gas phase, 298.15 K, ±0.4 to 1.2 kcal/mol):

reaction,type,reaction enthalpy (kcal/mol),ΔG (kcal/mol),log10 K
CP(CCl)C(=N)CC#N + Cl ⇌ CP(C)C(=N)CC#N + ClCl,reverse of the chlorination of a saturated carbon,27.2,26.5,-19.4
CP(C)C(=N)C(Cl)C#N + Cl ⇌ CP(C)C(=N)CC#N + ClCl,reverse of the chlorination of a saturated carbon,21.5,20.9,-15.3
CC#N + CC(=N)P(C)C ⇌ CP(C)C(=N)CC#N + C,reverse of the exchange of groups with methane,-0.4,1.2,-0.9
CP(C)C(N)CC#N ⇌ CP(C)C(=N)CC#N + [H][H],reverse of the hydrogenation of the C=N bond,24.2,15.8,-11.6
CP(C)C(=N)CC(N)=O ⇌ CP(C)C(=N)CC#N + O,reverse of the addition of water to the C≡N bond,19.9,8.6,-6.3
CCC#N + CP(C)C=N ⇌ CP(C)C(=N)CC#N + C,reverse of the exchange of groups with methane,-5.0,-2.4,1.8
CCOCC + NNC(F)(F)c1nocc1Cc1nnon1 ⇌ CCOCC(c1nnon1)c1conc1C(F)(F)NN + C,reverse of the exchange of groups with methane,-3.8,-1.3,0.9
CCOCC(c1nnon1)c1c(C(F)(F)NN)noc1Cl + Cl ⇌ CCOCC(c1nnon1)c1conc1C(F)(F)NN + ClCl,reverse of the chlorination of the aromatic ring,22.6,21.7,-15.9
CCOCCc1nnon1 + Cc1conc1C(F)(F)NN ⇌ CCOCC(c1nnon1)c1conc1C(F)(F)NN + C,reverse of the exchange of groups with methane,-0.8,2.5,-1.8
CC(Cl)OCC(c1nnon1)c1conc1C(F)(F)NN + Cl ⇌ CCOCC(c1nnon1)c1conc1C(F)(F)NN + ClCl,reverse of the chlorination of a saturated carbon,33.2,31.4,-23.0
CCOCC(c1nnon1)c1c(C(F)(F)NN)noc1[N+](=O)[O-] + O ⇌ CCOCC(c1nnon1)c1conc1C(F)(F)NN + O[N+](=O)[O-],reverse of the nitration of the aromatic ring with nitric acid,18.2,16.0,-11.7
CCOCC(Cl)(c1nnon1)c1conc1C(F)(F)NN + Cl ⇌ CCOCC(c1nnon1)c1conc1C(F)(F)NN + ClCl,reverse of the chlorination of a saturated carbon,22.0,20.5,-15.1
CC(C)c1cc(N(C)C)on1 ⇌ CN(C)c1cc(C2CC2)no1 + [H][H],reverse of the opening of the three-membered ring with hydrogen,37.2,29.4,-21.5
CN(C)c1onc(C2CC2)c1[N+](=O)[O-] + O ⇌ CN(C)c1cc(C2CC2)no1 + O[N+](=O)[O-],reverse of the nitration of the aromatic ring with nitric acid,25.6,24.1,-17.6
CN(C)c1onc(C2CC2)c1Cl + Cl ⇌ CN(C)c1cc(C2CC2)no1 + ClCl,reverse of the chlorination of the aromatic ring,23.7,23.2,-17.0
CN(CCl)c1cc(C2CC2)no1 + Cl ⇌ CN(C)c1cc(C2CC2)no1 + ClCl,reverse of the chlorination of a saturated carbon,31.7,30.8,-22.6
CCCc1cc(N(C)C)on1 ⇌ CN(C)c1cc(C2CC2)no1 + [H][H],reverse of the opening of the three-membered ring with hydrogen,36.0,28.3,-20.8
CN(C)c1cc(C2(Cl)CC2)no1 + Cl ⇌ CN(C)c1cc(C2CC2)no1 + ClCl,reverse of the chlorination of a saturated carbon,27.9,27.2,-19.9
CC + Cc1ccc2c(S)c[nH]c2c1 ⇌ CCc1ccc2c(S)c[nH]c2c1 + C,reverse of the exchange of groups with methane,-2.6,-1.3,1.0
CCc1ccc2c(S)c(Cl)[nH]c2c1 + Cl ⇌ CCc1ccc2c(S)c[nH]c2c1 + ClCl,reverse of the chlorination of the aromatic ring,26.3,26.8,-19.7
CCc1ccc2c(S)c[nH]c2c1Cl + Cl ⇌ CCc1ccc2c(S)c[nH]c2c1 + ClCl,reverse of the chlorination of the aromatic ring,30.9,30.2,-22.1
CC(Cl)c1ccc2c(S)c[nH]c2c1 + Cl ⇌ CCc1ccc2c(S)c[nH]c2c1 + ClCl,reverse of the chlorination of a saturated carbon,30.4,29.5,-21.6
CCc1cc([N+](=O)[O-])c2c(S)c[nH]c2c1 + O ⇌ CCc1ccc2c(S)c[nH]c2c1 + O[N+](=O)[O-],reverse of the nitration of the aromatic ring with nitric acid,27.3,25.6,-18.8
Sc1c[nH]c2cc(CCCl)ccc12 + Cl ⇌ CCc1ccc2c(S)c[nH]c2c1 + ClCl,reverse of the chlorination of a saturated carbon,29.1,28.5,-20.9
CCc1ccc2c(S)c[nH]c2c1[N+](=O)[O-] + O ⇌ CCc1ccc2c(S)c[nH]c2c1 + O[N+](=O)[O-],reverse of the nitration of the aromatic ring with nitric acid,31.1,28.7,-21.1
CC(C)CSSCP(C)C ⇌ CP(C)CSSCC1CC1 + [H][H],reverse of the opening of the three-membered ring with hydrogen,38.4,30.5,-22.3
CC1CC1 + CSSCP(C)C ⇌ CP(C)CSSCC1CC1 + C,reverse of the exchange of groups with methane,-4.1,-1.3,0.9
CCCCSSCP(C)C ⇌ CP(C)CSSCC1CC1 + [H][H],reverse of the opening of the three-membered ring with hydrogen,35.8,28.6,-21.0
CP(C)CS + SCC1CC1 ⇌ CP(C)CSSCC1CC1 + [H][H],reverse of the cleavage of the disulfide with hydrogen,4.3,8.9,-6.5
CP(C)CSSC(Cl)C1CC1 + Cl ⇌ CP(C)CSSCC1CC1 + ClCl,reverse of the chlorination of a saturated carbon,29.1,28.6,-21.0
CP(C)C(Cl)SSCC1CC1 + Cl ⇌ CP(C)CSSCC1CC1 + ClCl,reverse of the chlorination of a saturated carbon,28.1,27.8,-20.4
CCBr + NC=S ⇌ NC(=S)CBr + C,reverse of the exchange of groups with methane,-6.5,-4.5,3.3
NC(=S)C(Cl)Br + Cl ⇌ NC(=S)CBr + ClCl,reverse of the chlorination of a saturated carbon,23.7,23.1,-16.9
NC(=S)CCl + Br ⇌ NC(=S)CBr + Cl,reverse of the exchange of bromine for chlorine,-2.0,-1.9,1.4
NCC(N)=S + Br ⇌ NC(=S)CBr + N,reverse of the exchange of bromine for amino,-1.8,-2.5,1.8